Bond dissociation enthalpies (computed, gas phase, 298.15 K, ±0.5 kcal/mol)

NCCCc1cccc(CO)c1

bond	radicals formed	bond dissociation enthalpy (kcal/mol)
C-N	amino radical, [NH2] + [CH2]CCc1cccc(CO)c1	86.2
C-C	[CH2]N + [CH2]Cc1cccc(CO)c1	83.1
C-C	[CH2]CN + [CH2]c1cccc(CO)c1	78.2
C-C	[CH2]CCN + OCc1c[c]ccc1	103.3
C-C	NCCCc1c[c]ccc1 + [CH2]O	98.8
C-O	[CH2]c1cccc(CCCN)c1 + hydroxyl radical, [OH]	81.3
N-H	[NH]CCCc1cccc(CO)c1 + hydrogen atom, [H]	99.5
C-H	N[CH]CCc1cccc(CO)c1 + hydrogen atom, [H]	92.1
C-H	NC[CH]Cc1cccc(CO)c1 + hydrogen atom, [H]	99.4
C-H	NCC[CH]c1cccc(CO)c1 + hydrogen atom, [H]	87.6
C-H	NCCCc1[c]ccc(CO)c1 + hydrogen atom, [H]	112.5
C-H	NCCCc1c[c]cc(CO)c1 + hydrogen atom, [H]	112.2
C-H	NCCCc1cc[c]c(CO)c1 + hydrogen atom, [H]	113.4
C-H	NCCCc1cccc([CH]O)c1 + hydrogen atom, [H]	84.1
O-H	NCCCc1cccc(C[O])c1 + hydrogen atom, [H]	104.9
C-H	NCCCc1[c]c(CO)ccc1 + hydrogen atom, [H]	113.0

NCCCc1cccc(Cc2ccccc2)c1

bond	radicals formed	bond dissociation enthalpy (kcal/mol)
C-N	amino radical, [NH2] + [CH2]CCc1cccc(Cc2ccccc2)c1	85.9
C-C	[CH2]N + [CH2]Cc1cccc(Cc2ccccc2)c1	83.2
C-C	[CH2]CN + [CH2]c1cccc(Cc2ccccc2)c1	78.1
C-C	[CH2]CCN + [c]1cccc(Cc2ccccc2)c1	103.4
C-C	NCCCc1c[c]ccc1 + benzyl radical, [CH2]c1ccccc1	90.5
C-C	[CH2]c1cccc(CCCN)c1 + phenyl radical, [c]1ccccc1	90.6
N-H	[NH]CCCc1cccc(Cc2ccccc2)c1 + hydrogen atom, [H]	99.2
C-H	N[CH]CCc1cccc(Cc2ccccc2)c1 + hydrogen atom, [H]	90.1
C-H	NC[CH]Cc1cccc(Cc2ccccc2)c1 + hydrogen atom, [H]	99.5
C-H	NCC[CH]c1cccc(Cc2ccccc2)c1 + hydrogen atom, [H]	88.6
C-H	NCCCc1[c]ccc(Cc2ccccc2)c1 + hydrogen atom, [H]	112.7
C-H	NCCCc1c[c]cc(Cc2ccccc2)c1 + hydrogen atom, [H]	112.2
C-H	NCCCc1cc[c]c(Cc2ccccc2)c1 + hydrogen atom, [H]	112.7
C-H	NCCCc1cccc([CH]c2ccccc2)c1 + hydrogen atom, [H]	82.9
C-H	NCCCc1cccc(Cc2[c]cccc2)c1 + hydrogen atom, [H]	112.9
C-H	NCCCc1cccc(Cc2c[c]ccc2)c1 + hydrogen atom, [H]	112.4
C-H	NCCCc1cccc(Cc2cc[c]cc2)c1 + hydrogen atom, [H]	112.8
C-H	NCCCc1[c]c(Cc2ccccc2)ccc1 + hydrogen atom, [H]	112.5

NCCCc1cccc(Cl)c1

bond	radicals formed	bond dissociation enthalpy (kcal/mol)
C-N	amino radical, [NH2] + [CH2]CCc1cccc(Cl)c1	86.3
C-C	[CH2]N + [CH2]Cc1cccc(Cl)c1	83.4
C-C	[CH2]CN + [CH2]c1cccc(Cl)c1	78.5
C-C	[CH2]CCN + Clc1c[c]ccc1	104.0
C-Cl	NCCCc1c[c]ccc1 + chlorine atom, [Cl]	97.1
N-H	[NH]CCCc1cccc(Cl)c1 + hydrogen atom, [H]	99.5
C-H	N[CH]CCc1cccc(Cl)c1 + hydrogen atom, [H]	92.1
C-H	NC[CH]Cc1cccc(Cl)c1 + hydrogen atom, [H]	99.4
C-H	NCC[CH]c1cccc(Cl)c1 + hydrogen atom, [H]	88.1
C-H	NCCCc1[c]ccc(Cl)c1 + hydrogen atom, [H]	113.1
C-H	NCCCc1c[c]cc(Cl)c1 + hydrogen atom, [H]	112.6
C-H	NCCCc1cc[c]c(Cl)c1 + hydrogen atom, [H]	114.6
C-H	NCCCc1[c]c(Cl)ccc1 + hydrogen atom, [H]	114.2

NCCCc1cccc(O)c1

bond	radicals formed	bond dissociation enthalpy (kcal/mol)
C-N	amino radical, [NH2] + [CH2]CCc1cccc(O)c1	86.3
C-C	[CH2]N + [CH2]Cc1cccc(O)c1	83.2
C-C	[CH2]CN + [CH2]c1cccc(O)c1	78.3
C-C	[CH2]CCN + Oc1c[c]ccc1	103.6
C-O	NCCCc1c[c]ccc1 + hydroxyl radical, [OH]	111.4
N-H	[NH]CCCc1cccc(O)c1 + hydrogen atom, [H]	99.4
C-H	N[CH]CCc1cccc(O)c1 + hydrogen atom, [H]	92.2
C-H	NC[CH]Cc1cccc(O)c1 + hydrogen atom, [H]	99.4
C-H	NCC[CH]c1cccc(O)c1 + hydrogen atom, [H]	87.5
C-H	NCCCc1[c]ccc(O)c1 + hydrogen atom, [H]	113.4
C-H	NCCCc1c[c]cc(O)c1 + hydrogen atom, [H]	112.4
C-H	NCCCc1cc[c]c(O)c1 + hydrogen atom, [H]	113.7
O-H	NCCCc1cccc([O])c1 + hydrogen atom, [H]	87.2
C-H	NCCCc1[c]c(O)ccc1 + hydrogen atom, [H]	113.3